Computed bond dissociation enthalpies (isolated molecules, 298.15 K, some bonds left out, machine-learned potential, ±0.02 eV):

**CCc1cnc(CN)nc1**

bond  radicals formed            bond dissociation enthalpy (eV)
C-C   [CH3] + [CH2]c1cnc(CN)nc1  3.397
C-C   [CH2]C + NCc1nc[c]cn1      4.532
C-C   CCc1cn[c]nc1 + [CH2]N      4.115
C-N   [CH2]c1ncc(CC)cn1 + [NH2]  3.295
C-H   [CH2]Cc1cnc(CN)nc1 + [H]   4.419
C-H   C[CH]c1cnc(CN)nc1 + [H]    3.819
C-H   CCc1[c]nc(CN)nc1 + [H]     4.578
C-H   CCc1cnc([CH]N)nc1 + [H]    3.320
N-H   CCc1cnc(C[NH])nc1 + [H]    4.330

**NC(=O)c1cc2cccc(Br)c2[nH]1**

bond  radicals formed                      bond dissociation enthalpy (eV)
C-N   [NH2] + O=[C]c1cc2cccc(Br)c2[nH]1    4.352
C-C   N[C]=O + Brc1cccc2c[c][nH]c12        4.794
N-H   [NH]C(=O)c1cc2cccc(Br)c2[nH]1 + [H]  4.821
C-H   NC(=O)c1[c]c2cccc(Br)c2[nH]1 + [H]   5.168
C-H   NC(=O)c1cc2[c]ccc(Br)c2[nH]1 + [H]   4.931
C-H   NC(=O)c1cc2c[c]cc(Br)c2[nH]1 + [H]   4.910
C-H   NC(=O)c1cc2cc[c]c(Br)c2[nH]1 + [H]   4.955
N-H   NC(=O)C1=Cc2cccc(Br)c2[N]1 + [H]     4.055